Electron affinities of radicals, computed (isolated molecules, 298.15 K, ±0.5 kcal/mol):

radical	anion	electron affinity (kcal/mol)
N#CCN=CCC[NH]	N#CCN=CCC[NH-]	33.5
[NH]CNC(=O)OCO	[NH-]CNC(=O)OCO	37.1
N#C[CH]N=CCCN	N#C[CH-]N=CCCN	44.1
O=C(CO)[C](O)CO	O=C(CO)[C-](O)CO	47.2
O=C([CH]O)C(O)CO	O=C([CH-]O)C(O)CO	47.7
CC(C[O])CCBr	CC(C[O-])CCBr	52.2
[CH2]C(=O)C(C=C)C=O	C=CC(C=O)C([CH2-])=O	56.2
C=C[C](C=O)C(C)=O	C=C[C-](C=O)C(C)=O	62.6
O=[N+]([O-])C1COC([S])C1	O=[N+]([O-])C1COC([S-])C1	64.2
[O]CC(=O)C(O)CO	O=C(C[O-])C(O)CO	65.1
NCNC(=O)OC[O]	NCNC(=O)OC[O-]	72.9
NC[N]C(=O)OCO	NC[N-]C(=O)OCO	73.0
[O]C(CO)C(=O)CO	O=C(CO)C([O-])CO	74.1
[O]CC(O)C(=O)CO	O=C(CO)C(O)C[O-]	76.3